Electron affinities of radicals (calculated, gas phase, 298.15 K, ±2 kJ/mol):

radical: anion | electron affinity (kJ/mol)
[C]#Cc1cc(C=O)[nH]n1: [C-]#Cc1cc(C=O)[nH]n1 | 330.1
C#CC1=N[N]C(C=O)=C1: C#Cc1cc(C=O)[n-]n1 | 368.4
CC#CC(CBr)C([O])=O: CC#CC(CBr)C(=O)[O-] | 378.8